Reaction energies, computed (isolated molecules, 298.15 K, machine-learned potential, ±0.6 kcal/mol):

reaction	reaction enthalpy (kcal/mol)	ΔG (kcal/mol)	log10 K
C[Si](C)(C)C1CC1O -> C[Si](C)(C)C1C=C1 + O (water)	37.4	25.2	-18.5
C[Si](C)(C)C1CC1Br -> C[Si](C)(C)C1C=C1 + Br (hydrogen bromide)	43.6	32.3	-23.7
NC(=S)CC(F)(F)Cl + Cl (hydrogen chloride) -> NC(=S)CC(F)F + ClCl (chlorine)	28.5	27.5	-20.2
CCC(F)F + NC=S -> NC(=S)CC(F)F + C (methane)	-6.0	-3.8	2.8
FCC1CC(Cl)N=N1 + Cl (hydrogen chloride) -> FCC1CCN=N1 + ClCl (chlorine)	28.1	27.6	-20.2
CC1CCN=N1 + CF (fluoromethane) -> FCC1CCN=N1 + C (methane)	-4.9	-3.5	2.6
CCC1NC(N)CCC1Cl + Cl (hydrogen chloride) -> CCC1CCCC(N)N1 + ClCl (chlorine)	31.7	30.9	-22.6
CC (ethane) + CC1CCCC(N)N1 -> CCC1CCCC(N)N1 + C (methane)	-2.3	-1.6	1.1
O=C(CCl)N=CC(F)(F)F + Cl (hydrogen chloride) -> CC(=O)N=CC(F)(F)F + ClCl (chlorine)	23.4	22.7	-16.6
C=NC(C)=O + CC(F)(F)F -> CC(=O)N=CC(F)(F)F + C (methane)	3.1	4.2	-3.1
OCC#CC(Cl)CO + Cl (hydrogen chloride) -> OCC#CCCO + ClCl (chlorine)	27.4	26.8	-19.7
OCC=CCCO -> OCC#CCCO + [H][H] (hydrogen)	40.4	29.8	-21.8